**Calculated enthalpies of isomers (gas phase, 298.15 K)**

C13H16FN3O2S (±4 kJ/mol):

isomer: ΔH relative to the lowest isomer listed (kJ/mol)
O=C(NCC(=O)N1CCCNC1)c1cc(F)cc(S)c1: 0
C#Cc1ncc(F)c2c1CN(C(C)C)[C@H](S(C)(=O)=O)N2: 280

C15H16O (±1.1 kJ/mol):

C=C/C=C(\C(=O)c1ccccc1)C1CCC1: 0
C=C/C=C(/C(=O)c1ccccc1)C1CCC1: 0

C7H12N2O2 (±0.9 kJ/mol):

O=[N+]([O-])[C@H]1CCN[C@@H]2CC[C@@H]21: 0
O=[N+]([O-])[C@H]1CCN[C@H]2CC[C@@H]12: 1
O=[N+]([O-])[C@H]1CCN[C@H]2CC[C@H]12: 25
O=[N+]([O-])[C@H]1CCN[C@@H]2CC[C@H]21: 29

C14H15FO2 (±1.1 kJ/mol):

C=C[C@H](OC/C=C/c1ccc(F)cc1)C(C)=O: 0
C=C[C@H](OC/C=C\c1ccc(F)cc1)C(C)=O: 7